Computed enthalpies of isomers of C10H15N3O4S2 (isolated molecules, 298.15 K, ±0.013 eV):

isomer,ΔH relative to the lowest isomer listed (eV)
NS(=O)(=O)[C@@H]1C[C@@H]1S(=O)(=O)[C@H]1Cc2[nH]ccc2CN1,0.094
NS(=O)(=O)[C@@H]1C[C@H]1S(=O)(=O)[C@@H]1Cc2[nH]ccc2CN1,0.026
NS(=O)(=O)[C@@H]1C[C@H]1S(=O)(=O)[C@H]1Cc2[nH]ccc2CN1,0.009
NS(=O)(=O)[C@@H]1C[C@@H]1S(=O)(=O)[C@@H]1Cc2[nH]ccc2CN1,0.000